Calculated geometry and vibrations (isolated molecules, Å, at the energy minimum):

Nc1cccc(/C(Cl)=N\O)c1, C7H7ClN2O

18
C7H7ClN2O
C 0.833 0.054 0.436
C 1.684 0.884 1.311
H 0.755 3.693 1.102
O 0.606 2.777 0.857
N 1.633 2.135 1.560
H -0.993 1.006 1.041
H 1.055 -2.451 -1.824
H -3.055 0.521 -0.075
H -1.386 -2.117 -1.859
C -0.546 0.248 0.416
H 2.485 -1.091 -0.331
Cl 2.977 0.073 2.130
C 1.418 -0.930 -0.363
C -1.356 -0.535 -0.407
C 0.610 -1.695 -1.193
H -3.212 -0.681 -1.212
N -2.743 -0.388 -0.371
C -0.764 -1.505 -1.218

Harmonic vibrations (cm^-1): 38, 108, 167, 220, 244, 275, 281, 292, 386, 419, 444, 464, 498, 530, 567, 618, 664, 702, 716, 799, 880, 892, 906, 962, 987, 1013, 1042, 1098, 1140, 1190, 1215, 1308, 1341, 1354, 1388, 1492, 1530, 1636, 1652, 1670, 1670, 3176, 3198, 3209, 3216, 3569, 3672, 3834
Zero-point energy: 351 kJ/mol
Entropy at 298.15 K (vibrations below 60 cm^-1 counted as 60): 412.5 J/(mol K)
Rotational constants (GHz): 1.578, 0.658, 0.505

Nc1cccc(/C=C/[C@@H]2CCCN[C@@H]3CO[C@H](CCO)C[C@@H]23)c1, C19H28N2O2

51
C19H28N2O2
N -2.373 2.645 -1.308
H -1.980 -2.905 -0.572
O -2.208 -0.618 -2.997
H 0.059 -1.250 -0.601
C -2.733 0.576 -2.446
H -1.579 0.496 0.055
H 0.345 -0.421 -2.123
C 2.669 -1.418 4.443
N 5.397 -3.109 2.618
H -2.187 4.604 -0.717
H 4.206 -2.823 4.978
H -0.749 2.939 0.968
H 4.167 -1.516 0.903
H -1.089 -2.224 -2.623
H -0.994 1.802 -2.621
O -3.493 -3.314 -2.903
H -3.198 -2.679 -3.561
C -0.416 -0.635 -1.367
C -0.178 3.845 -0.919
C 0.077 2.898 0.251
H -4.317 -3.234 -1.065
H 1.111 1.468 -0.946
H -1.702 4.303 -2.371
C 0.870 0.674 0.998
C -1.532 -1.424 -2.030
H -2.679 2.460 -0.362
C -1.671 1.478 -1.824
C 2.072 0.089 1.033
H 0.142 4.856 -0.659
C 2.636 -0.680 2.149
C 4.326 -2.261 2.909
C 2.099 -0.647 3.441
H 2.256 -1.389 5.442
H 5.961 -2.810 1.840
H 1.255 -0.011 3.666
H 0.965 3.230 0.792
H 5.968 -3.338 3.414
H -3.490 0.356 -1.683
C -1.645 3.905 -1.356
C -2.503 -2.070 -1.042
H -2.786 -1.381 -0.243
H -3.224 1.105 -3.259
C 3.749 -1.484 1.903
C 0.333 1.442 -0.174
C 3.772 -2.225 4.188
H 0.209 0.601 1.858
H 2.697 0.152 0.147
H -4.420 -1.725 -1.966
C -3.768 -2.569 -1.729
C -0.878 0.697 -0.768
H 0.450 3.537 -1.759

Harmonic vibrations (cm^-1): 12, 26, 35, 63, 68, 76, 85, 108, 146, 171, 184, 199, 214, 221, 238, 270, 279, 290, 304, 318, 334, 363, 370, 397, 420, 438, 462, 482, 486, 492, 499, 533, 545, 588, 599, 607, 639, 652, 689, 698, 725, 767, 779, 785, 796, 825, 852, 878, 882, 889, 904, 918, 928, 954, 964, 981, 985, 991, 999, 1012, 1032, 1036, 1058, 1076, 1090, 1099, 1104, 1108, 1118, 1130, 1137, 1142, 1160, 1168, 1187, 1189, 1202, 1205, 1219, 1228, 1250, 1258, 1266, 1279, 1293, 1313, 1320, 1327, 1331, 1333, 1341, 1350, 1352, 1360, 1367, 1375, 1381, 1390, 1392, 1398, 1402, 1405, 1410, 1424, 1428, 1482, 1485, 1490, 1492, 1496, 1504, 1506, 1513, 1514, 1536, 1638, 1652, 1668, 1704, 2969, 2990, 3000, 3014, 3024, 3026, 3031, 3032, 3037, 3039, 3064, 3071, 3073, 3085, 3087, 3089, 3104, 3120, 3124, 3132, 3158, 3174, 3189, 3204, 3533, 3567, 3670, 3812
Zero-point energy: 1184 kJ/mol
Entropy at 298.15 K (vibrations below 60 cm^-1 counted as 60): 639.6 J/(mol K)
Rotational constants (GHz): 0.330, 0.125, 0.098

Nc1cccc(/C=C/[C@@H]2CCCN[C@H]3CO[C@@H](CCO)C[C@H]23)c1, C19H28N2O2

51
C19H28N2O2
H -0.723 -0.524 -2.663
H -2.125 2.532 -0.915
C 1.350 0.028 0.539
H -0.104 1.892 -0.902
C 0.040 -0.557 1.078
H -1.817 -1.478 5.274
H 1.269 -1.873 -1.406
C -0.852 -1.480 4.770
H 1.314 -0.846 -2.820
H 1.504 1.001 1.014
H -0.516 -2.523 4.707
C -2.908 0.588 -3.580
H 0.485 -2.162 2.475
H 2.979 -1.633 3.000
C -4.603 2.262 -3.203
H 4.488 -0.799 1.094
H 5.067 -1.536 -0.943
O 1.319 -0.405 3.137
C 1.358 0.267 -0.988
H 2.144 -1.930 0.817
C 1.725 -0.967 -1.818
C -0.998 -0.912 3.368
C 2.460 -0.896 1.028
H -0.305 -1.368 0.430
O 0.025 -0.722 5.581
H -4.684 0.803 -4.762
C -4.116 1.182 -3.924
C -3.876 2.758 -2.116
H 0.775 -0.491 5.022
H -2.532 -0.252 -4.150
H 2.149 1.002 -1.164
C 2.568 -0.726 2.542
H -5.034 4.398 -1.828
H -1.833 -1.404 2.862
C 0.233 -1.094 2.504
C 3.999 -1.553 -0.724
C -2.667 2.158 -1.774
C 3.238 -1.142 -1.974
C -2.164 1.078 -2.504
H 3.651 -0.200 -2.342
H 3.431 -1.896 -2.741
H -0.741 0.204 1.074
H -1.234 0.153 3.431
H -5.548 2.717 -3.468
C -0.884 0.433 -2.178
H 3.732 -2.590 -0.469
N -4.394 3.796 -1.337
H 3.231 0.113 2.760
C 0.063 0.927 -1.373
N 3.756 -0.661 0.408
H -3.696 4.332 -0.848

Harmonic vibrations (cm^-1): 12, 25, 41, 47, 77, 84, 111, 123, 132, 157, 180, 204, 219, 227, 239, 257, 277, 287, 317, 324, 340, 355, 372, 409, 420, 451, 465, 484, 507, 521, 532, 537, 544, 552, 573, 605, 648, 662, 681, 701, 768, 782, 785, 797, 822, 844, 854, 877, 881, 894, 897, 916, 926, 951, 966, 980, 985, 1000, 1012, 1013, 1027, 1047, 1055, 1073, 1091, 1094, 1101, 1122, 1125, 1136, 1138, 1146, 1168, 1184, 1188, 1191, 1201, 1213, 1226, 1246, 1251, 1257, 1279, 1289, 1305, 1314, 1315, 1326, 1332, 1338, 1349, 1352, 1355, 1357, 1369, 1377, 1382, 1390, 1396, 1399, 1409, 1420, 1426, 1442, 1460, 1473, 1485, 1486, 1495, 1499, 1501, 1509, 1512, 1523, 1530, 1634, 1654, 1669, 1704, 2934, 2939, 2973, 2982, 2996, 3013, 3023, 3028, 3028, 3032, 3034, 3074, 3078, 3078, 3081, 3084, 3088, 3089, 3127, 3154, 3170, 3173, 3181, 3199, 3515, 3566, 3668, 3766
Zero-point energy: 1185 kJ/mol
Entropy at 298.15 K (vibrations below 60 cm^-1 counted as 60): 634.6 J/(mol K)
Rotational constants (GHz): 0.309, 0.135, 0.101

Nc1cccc(/C=C/[C@@H]2CCCN[C@H]3CO[C@H](CCO)C[C@@H]23)c1, C19H28N2O2

51
C19H28N2O2
H -6.438 -2.731 -1.444
C 0.404 -0.449 1.349
C 0.974 0.727 0.525
C 0.529 -0.289 2.873
C 2.049 1.292 -1.712
C -5.212 -1.491 -0.186
H 1.728 2.046 2.052
O 3.102 1.970 -1.002
C -5.436 -2.519 -1.096
C 1.641 3.269 -3.252
H 3.558 2.994 0.665
C -3.934 -1.203 0.269
H -0.213 -0.943 3.337
H 3.127 3.655 -2.102
C -2.847 -1.955 -0.191
H 2.217 -0.543 -0.644
H 0.485 2.793 -1.509
H 2.571 0.820 -2.547
H 0.287 1.666 -2.838
H -5.485 -4.680 -2.507
C -3.080 -2.989 -1.098
H 0.859 3.864 -3.723
H 1.842 -0.779 4.503
O 2.503 4.189 -2.606
H 0.167 1.455 0.377
C -1.465 -1.707 0.240
N -4.562 -4.280 -2.516
H 4.069 0.920 1.461
C 2.677 2.514 0.238
C 2.125 1.474 1.200
H 2.174 2.735 -4.048
H 3.979 -0.171 3.431
H -6.051 -0.912 0.175
N 3.152 0.549 1.669
C 1.025 2.262 -2.294
H 2.895 1.202 3.670
H 0.269 0.730 3.176
H 0.622 -0.278 -1.357
H -3.856 -4.998 -2.512
H -1.725 0.107 1.271
H 2.154 -1.672 3.023
H -0.738 -2.449 -0.076
H 0.968 -1.345 1.075
C -1.027 -0.665 0.956
H -2.242 -3.575 -1.458
C -4.365 -3.281 -1.559
C 3.041 0.273 3.096
C 1.903 -0.684 3.416
H 1.920 3.288 0.075
H -3.786 -0.410 0.987
C 1.447 0.208 -0.832

Harmonic vibrations (cm^-1): 10, 24, 33, 61, 77, 79, 94, 124, 152, 165, 192, 214, 220, 242, 265, 266, 277, 292, 303, 318, 351, 374, 393, 417, 426, 433, 460, 477, 491, 514, 533, 542, 564, 579, 589, 640, 653, 675, 697, 718, 754, 784, 789, 792, 824, 853, 859, 872, 881, 883, 894, 907, 923, 949, 962, 968, 975, 981, 993, 1010, 1012, 1032, 1056, 1080, 1083, 1090, 1099, 1110, 1117, 1126, 1137, 1146, 1151, 1165, 1187, 1196, 1203, 1209, 1222, 1239, 1254, 1264, 1268, 1294, 1305, 1315, 1320, 1329, 1333, 1336, 1343, 1346, 1352, 1363, 1375, 1380, 1390, 1392, 1396, 1400, 1405, 1413, 1419, 1422, 1457, 1476, 1480, 1484, 1490, 1495, 1496, 1505, 1514, 1520, 1536, 1638, 1652, 1668, 1703, 2933, 2959, 2989, 3002, 3017, 3021, 3027, 3028, 3036, 3039, 3051, 3066, 3074, 3080, 3083, 3088, 3090, 3097, 3126, 3132, 3156, 3173, 3189, 3205, 3537, 3566, 3668, 3762
Zero-point energy: 1185 kJ/mol
Entropy at 298.15 K (vibrations below 60 cm^-1 counted as 60): 631.5 J/(mol K)
Rotational constants (GHz): 0.345, 0.123, 0.099

Nc1cccc(/C=N/O)c1NS(=O)(=O)[C@@]1(S(N)(=O)=O)SCC[C@H]1Cl, C11H15ClN4O5S3

39
C11H15ClN4O5S3
H -0.352 0.467 -2.596
C -1.800 -0.189 1.174
N -3.569 -0.340 -0.971
O -2.102 1.607 -0.721
H 3.550 0.496 1.895
C -2.327 -1.537 3.444
N 0.706 -0.011 -4.274
H -3.262 -1.246 3.916
O 0.554 -1.431 1.169
C 1.733 0.484 -0.815
H -1.999 -2.494 3.840
C -1.621 0.567 2.508
C 4.227 0.218 -1.987
H -0.192 1.294 -0.597
C 2.879 0.551 -0.007
H -2.868 -0.832 -1.514
N 2.780 0.831 1.344
Cl -0.476 1.923 2.492
S -2.616 -1.744 1.654
H -4.245 -0.946 -0.529
H -1.285 0.008 4.557
C 1.831 0.302 -2.202
H 5.203 0.114 -2.438
S -0.304 -0.738 0.262
C 4.127 0.404 -0.616
H 3.167 0.049 -3.854
H -2.594 1.007 2.723
H 1.886 0.620 1.755
C 0.621 0.265 -3.029
O -3.977 1.233 0.869
H 5.018 0.456 -0.005
O -0.832 -1.445 -0.870
S -2.927 0.732 0.051
N 0.458 0.645 -0.163
H -0.277 -0.861 3.380
O -0.563 0.020 -4.860
C -1.269 -0.456 3.572
H -0.375 -0.201 -5.775
C 3.094 0.178 -2.785

Harmonic vibrations (cm^-1): 19, 21, 41, 50, 75, 88, 93, 118, 123, 136, 147, 167, 174, 186, 197, 226, 237, 249, 260, 276, 287, 299, 310, 343, 362, 364, 376, 382, 406, 410, 467, 472, 483, 494, 501, 513, 535, 556, 561, 582, 585, 599, 626, 651, 679, 696, 707, 744, 785, 799, 812, 834, 854, 867, 897, 900, 906, 931, 953, 980, 980, 991, 1008, 1016, 1049, 1080, 1104, 1113, 1147, 1168, 1180, 1191, 1200, 1216, 1226, 1291, 1294, 1302, 1307, 1329, 1336, 1348, 1361, 1373, 1398, 1435, 1451, 1489, 1502, 1510, 1521, 1605, 1630, 1642, 1666, 1677, 3078, 3081, 3097, 3136, 3150, 3152, 3178, 3198, 3222, 3490, 3500, 3576, 3624, 3683, 3842
Zero-point energy: 745 kJ/mol
Entropy at 298.15 K (vibrations below 60 cm^-1 counted as 60): 678.2 J/(mol K)
Rotational constants (GHz): 0.288, 0.162, 0.127

Nc1cccc(/C=N\O)c1NS(=O)(=O)[C@@]1(S(N)(=O)=O)SCC[C@@H]1Cl, C11H15ClN4O5S3

39
C11H15ClN4O5S3
H -0.262 -1.364 0.774
S -1.856 1.168 -2.790
H -0.025 2.574 -3.463
H -1.901 0.026 3.880
H 3.663 1.614 2.694
H 2.381 -0.135 -0.158
O -1.408 -2.090 -3.321
H 2.535 1.628 4.886
S -0.924 0.569 -0.098
Cl 1.565 -1.381 -2.203
O -2.278 0.351 0.323
H 0.292 0.609 5.142
N 2.669 0.627 0.438
H 3.671 0.713 0.483
O -0.371 1.880 -0.058
C -0.478 1.670 -3.864
N -1.636 -1.700 2.972
S -1.630 -1.671 -1.980
O -1.191 -2.442 -0.863
C 2.677 1.181 2.801
H 1.466 0.771 -4.228
C 0.770 0.082 1.828
N -3.220 -1.444 -1.797
O -0.687 -2.465 2.274
N 0.131 -0.430 0.651
C 0.145 0.047 3.078
C -0.858 -0.011 -1.826
H -0.887 1.872 -4.851
C 0.482 0.498 -3.850
C 0.782 0.620 4.179
H 0.088 -0.334 -4.431
H -3.445 -1.039 -0.894
C 0.577 0.089 -2.391
H -1.189 -3.248 2.035
H 1.083 0.864 -1.814
H -3.639 -0.958 -2.578
C 2.055 0.620 1.683
C -1.188 -0.549 3.303
C 2.041 1.187 4.032

Harmonic vibrations (cm^-1): 30, 40, 57, 75, 79, 90, 108, 114, 129, 142, 146, 177, 190, 210, 220, 234, 243, 248, 268, 274, 289, 310, 319, 364, 380, 397, 398, 427, 442, 462, 471, 478, 483, 499, 505, 528, 537, 555, 562, 603, 622, 628, 666, 697, 699, 708, 739, 748, 780, 788, 827, 850, 866, 882, 891, 899, 905, 919, 925, 957, 972, 984, 1010, 1027, 1045, 1092, 1108, 1116, 1144, 1168, 1187, 1190, 1200, 1210, 1238, 1263, 1290, 1303, 1320, 1339, 1343, 1350, 1362, 1378, 1385, 1405, 1437, 1487, 1498, 1512, 1520, 1604, 1628, 1644, 1662, 1695, 3072, 3075, 3077, 3132, 3145, 3177, 3178, 3190, 3206, 3408, 3498, 3536, 3624, 3651, 3828
Zero-point energy: 748 kJ/mol
Entropy at 298.15 K (vibrations below 60 cm^-1 counted as 60): 663.8 J/(mol K)
Rotational constants (GHz): 0.325, 0.162, 0.142